Calculated proton affinities (isolated molecules, 298.15 K, machine-learned potential, ±2 kJ/mol):

CC(=C=O)c1ccco1

| ion formed | atom | proton affinity (kJ/mol) |
| --- | --- | --- |
| CC(=C=[OH+])c1ccco1 | O | 710.2 |

Clc1ccnnc1

| ion formed | atom | proton affinity (kJ/mol) |
| --- | --- | --- |
| Clc1cc[nH+]nc1 | N | 900.8 |
| Clc1ccn[nH+]c1 | N | 892.4 |

NC(=O)CCCCCC(N)=O

| ion formed | atom | proton affinity (kJ/mol) |
| --- | --- | --- |
| NC(=O)CCCCCC(N)=[OH+] | O | 963.7 |

CCCNS(=O)(=O)CNC(C)=O

| ion formed | atom | proton affinity (kJ/mol) |
| --- | --- | --- |
| CCCNS(=O)(=O)CNC(C)=[OH+] | O | 889.6 |

O=C(CBr)c1ccccc1

| ion formed | atom | proton affinity (kJ/mol) |
| --- | --- | --- |
| [OH+]=C(CBr)c1ccccc1 | O | 853.3 |